**Computed electron affinities of radicals (isolated molecules, 298.15 K, machine-learned potential, ±1.9 kJ/mol)**

radical,anion,electron affinity (kJ/mol)
[C]#CCCC(N)C#N,[C-]#CCCC(N)C#N,328
C#CCC[C](N)C#N,C#CCC[C-](N)C#N,112
C#CCCC([NH])C#N,C#CCCC([NH-])C#N,179
C=C(C)C([NH])(C#N)CO,C=C(C)C([NH-])(C#N)CO,229
C=C(C)C(N)(C#N)C[O],C=C(C)C(N)(C#N)C[O-],270